# Reaction enthalpies from bond strengths (computed, gas phase, 298.15 K, bond dissociation enthalpies in kcal/mol, ±0.6 kcal/mol)

CCc1cccc(OCC#N)c1 + Br -> CCBr + N#CCOc1ccccc1; broken C-C in CCc1cccc(OCC#N)c1 102.8, Br-H in Br 87.2; formed C-Br in CCBr 70.9, C-H in N#CCOc1ccccc1 112.9; ΔH 190.0 - 183.8 = 6.2 kcal/mol

CCc1cccc(OCC(=O)OC)c1 + C -> COC + CCc1cccc(OCC=O)c1; broken O-C in CCc1cccc(OCC(=O)OC)c1 100.2, C-H in C 104.7; formed O-C in COC 83.5, C-H in CCc1cccc(OCC=O)c1 90.0; ΔH 204.9 - 173.5 = 31.4 kcal/mol

CCc1cccc(OCC(C)=O)c1 + BrBr -> Br + CC(=O)COc1cccc(CCBr)c1; broken H-C in CCc1cccc(OCC(C)=O)c1 101.8, Br-Br in BrBr 46.0; formed H-Br in Br 87.2, C-Br in CC(=O)COc1cccc(CCBr)c1 71.6; ΔH 147.8 - 158.8 = -11.0 kcal/mol